Electron affinities of radicals, computed (gas phase, 298.15 K, ±2 kJ/mol):

| radical | anion | electron affinity (kJ/mol) |
| --- | --- | --- |
| [CH2]S(=O)(=O)CNC(=O)OCBr | [CH2-]S(=O)(=O)CNC(=O)OCBr | 260 |
| CS(=O)(=O)[CH]NC(=O)OCBr | CS(=O)(=O)[CH-]NC(=O)OCBr | 217 |
| CS(=O)(=O)C[N]C(=O)OCBr | CS(=O)(=O)C[N-]C(=O)OCBr | 389 |
| [CH2]S(=O)(=O)CNC(=O)OCC(F)(F)F | [CH2-]S(=O)(=O)CNC(=O)OCC(F)(F)F | 260 |
| CS(=O)(=O)[CH]NC(=O)OCC(F)(F)F | CS(=O)(=O)[CH-]NC(=O)OCC(F)(F)F | 218 |
| CS(=O)(=O)C[N]C(=O)OCC(F)(F)F | CS(=O)(=O)C[N-]C(=O)OCC(F)(F)F | 374 |